Conformers (computed, isolated molecules, atoms numbered as in the SMILES, hydrogens last, ±0.004 eV):

CC(=O)[C@]12NCCSC[C@]1(NCCCO)C[C@H]1OCN[C@@]1(Cl)[C@@H]2Cl

| conformer | shape | relative energy (eV) |
| --- | --- | --- |
| 1 | C1-C2-C4-N5 -52°; C9-C10-N11-C12 -63°; C10-N11-C12-C13 174°; N11-C12-C13-C14 -69°; C12-C13-C14-O15 -176° | 0.000 |
| 2 | C1-C2-C4-N5 -52°; C9-C10-N11-C12 -59°; C10-N11-C12-C13 177°; N11-C12-C13-C14 -180°; C12-C13-C14-O15 -178° | 0.014 |
| 3 | C1-C2-C4-N5 -47°; C9-C10-N11-C12 -67°; C10-N11-C12-C13 164°; N11-C12-C13-C14 -178°; C12-C13-C14-O15 62° | 0.163 |
| 4 | C1-C2-C4-N5 -40°; C9-C10-N11-C12 -70°; C10-N11-C12-C13 171°; N11-C12-C13-C14 -68°; C12-C13-C14-O15 70°; C2 on C4 axial; N5 on C4 equatorial; C9 on C10 equatorial; N11 on C10 axial; O18 on C17 axial; N20 on C21 equatorial; Cl22 on C21 axial; Cl24 on C23 equatorial; hydrogen bond N11-H···O15 2.15 Å | 0.174 |

CC(=O)[C@]12NCCSC[C@]1(NCCCO)C[C@@H]1OCN[C@]1(Cl)[C@H]2Cl

| conformer | shape | relative energy (eV) |
| --- | --- | --- |
| 1 | C1-C2-C4-N5 -17°; C9-C10-N11-C12 -62°; C10-N11-C12-C13 -165°; N11-C12-C13-C14 -56°; C12-C13-C14-O15 80° | 0.000 |
| 2 | C1-C2-C4-N5 -17°; C9-C10-N11-C12 -60°; C10-N11-C12-C13 -167°; N11-C12-C13-C14 -176°; C12-C13-C14-O15 -179° | 0.010 |
| 3 | C1-C2-C4-N5 167°; C9-C10-N11-C12 -73°; C10-N11-C12-C13 175°; N11-C12-C13-C14 180°; C12-C13-C14-O15 59° | 0.111 |
| 4 | C1-C2-C4-N5 -19°; C9-C10-N11-C12 -85°; C10-N11-C12-C13 80°; N11-C12-C13-C14 53°; C12-C13-C14-O15 169° | 0.128 |
| 5 | C1-C2-C4-N5 -51°; C9-C10-N11-C12 -32°; C10-N11-C12-C13 -174°; N11-C12-C13-C14 65°; C12-C13-C14-O15 -68°; hydrogen bond N11-H···N5 2.00 Å; hydrogen bond O15-H···N11 2.00 Å | 0.232 |